## Bond dissociation enthalpy by substituent, calculated (gas phase, 298.15 K, machine-learned potential, ±2 kJ/mol)

substituent: molecule; product; bond dissociation enthalpy (kJ/mol)
- carboxy: CC#CC(=O)CC(=O)C(=O)O; CC#C[C]=O + [CH2]C(=O)C(=O)O; 307
- H: CC#CC(=O)CC=O; CC#C[C]=O + [CH2]C=O; 308
- 4-fluorophenyl: CC#CC(=O)CC(=O)c1ccc(F)cc1; CC#C[C]=O + [CH2]C(=O)c1ccc(F)cc1; 320
- 2-thienyl: CC#CC(=O)CC(=O)c1cccs1; CC#C[C]=O + [CH2]C(=O)c1cccs1; 320
- hydroxy: CC#CC(=O)CC(=O)O; CC#C[C]=O + [CH2]C(=O)O; 322
- acetamido: CC#CC(=O)CC(=O)NC(C)=O; CC#C[C]=O + [CH2]C(=O)NC(C)=O; 327

- dimethylamino: CC(=O)OCOc1cccc(N(C)C)c1; CC(=O)O[CH]Oc1cccc(N(C)C)c1 + [H]; 414
- ethyl: CCc1cccc(OCOC(C)=O)c1; CCc1cccc(O[CH]OC(C)=O)c1 + [H]; 414
- aminomethyl: CC(=O)OCOc1cccc(CN)c1; CC(=O)O[CH]Oc1cccc(CN)c1 + [H]; 414
- H: CC(=O)OCOc1ccccc1; CC(=O)O[CH]Oc1ccccc1 + [H]; 414
- amino: CC(=O)OCOc1cccc(N)c1; CC(=O)O[CH]Oc1cccc(N)c1 + [H]; 414
- phenyl: CC(=O)OCOc1cccc(-c2ccccc2)c1; CC(=O)O[CH]Oc1cccc(-c2ccccc2)c1 + [H]; 414
- methyl: CC(=O)OCOc1cccc(C)c1; CC(=O)O[CH]Oc1cccc(C)c1 + [H]; 414
- hydroxymethyl: CC(=O)OCOc1cccc(CO)c1; CC(=O)O[CH]Oc1cccc(CO)c1 + [H]; 415
- methylthio: CSc1cccc(OCOC(C)=O)c1; CSc1cccc(O[CH]OC(C)=O)c1 + [H]; 415
- methylsulfonyl: CC(=O)OCOc1cccc(S(C)(=O)=O)c1; CC(=O)O[CH]Oc1cccc(S(C)(=O)=O)c1 + [H]; 415
- hydroxy: CC(=O)OCOc1cccc(O)c1; CC(=O)O[CH]Oc1cccc(O)c1 + [H]; 415
- methoxy: COc1cccc(OCOC(C)=O)c1; COc1cccc(O[CH]OC(C)=O)c1 + [H]; 415
- tert-butyl: CC(=O)OCOc1cccc(C(C)(C)C)c1; CC(=O)O[CH]Oc1cccc(C(C)(C)C)c1 + [H]; 415
- isopropyl: CC(=O)OCOc1cccc(C(C)C)c1; CC(=O)O[CH]Oc1cccc(C(C)C)c1 + [H]; 415
- vinyl: C=Cc1cccc(OCOC(C)=O)c1; C=Cc1cccc(O[CH]OC(C)=O)c1 + [H]; 415
- mercapto: CC(=O)OCOc1cccc(S)c1; CC(=O)O[CH]Oc1cccc(S)c1 + [H]; 415
- cyclopropyl: CC(=O)OCOc1cccc(C2CC2)c1; CC(=O)O[CH]Oc1cccc(C2CC2)c1 + [H]; 416
- acetoxy: CC(=O)OCOc1cccc(OC(C)=O)c1; CC(=O)O[CH]Oc1cccc(OC(C)=O)c1 + [H]; 416
- ethynyl: C#Cc1cccc(OCOC(C)=O)c1; C#Cc1cccc(O[CH]OC(C)=O)c1 + [H]; 416
- fluoro: CC(=O)OCOc1cccc(F)c1; CC(=O)O[CH]Oc1cccc(F)c1 + [H]; 416
- chloro: CC(=O)OCOc1cccc(Cl)c1; CC(=O)O[CH]Oc1cccc(Cl)c1 + [H]; 416
- bromo: CC(=O)OCOc1cccc(Br)c1; CC(=O)O[CH]Oc1cccc(Br)c1 + [H]; 416
- acetyl: CC(=O)OCOc1cccc(C(C)=O)c1; CC(=O)O[CH]Oc1cccc(C(C)=O)c1 + [H]; 416
- acetamido: CC(=O)Nc1cccc(OCOC(C)=O)c1; CC(=O)Nc1cccc(O[CH]OC(C)=O)c1 + [H]; 416
- cyano: CC(=O)OCOc1cccc(C#N)c1; CC(=O)O[CH]Oc1cccc(C#N)c1 + [H]; 417
- methoxycarbonyl: COC(=O)c1cccc(OCOC(C)=O)c1; COC(=O)c1cccc(O[CH]OC(C)=O)c1 + [H]; 417
- trifluoromethyl: CC(=O)OCOc1cccc(C(F)(F)F)c1; CC(=O)O[CH]Oc1cccc(C(F)(F)F)c1 + [H]; 417
- carbamoyl: CC(=O)OCOc1cccc(C(N)=O)c1; CC(=O)O[CH]Oc1cccc(C(N)=O)c1 + [H]; 417
- carboxy: CC(=O)OCOc1cccc(C(=O)O)c1; CC(=O)O[CH]Oc1cccc(C(=O)O)c1 + [H]; 417
- nitro: CC(=O)OCOc1cccc([N+](=O)[O-])c1; CC(=O)O[CH]Oc1cccc([N+](=O)[O-])c1 + [H]; 418
- formyl: CC(=O)OCOc1cccc(C=O)c1; CC(=O)O[CH]Oc1cccc(C=O)c1 + [H]; 418

- tert-butyl: C#Cc1nccc(C(C)(C)C)n1; C#Cc1n[c]cc(C(C)(C)C)n1 + [H]; 446
- H: C#Cc1ncccn1; C#Cc1n[c]ccn1 + [H]; 447
- aminomethyl: C#Cc1nccc(CN)n1; C#Cc1n[c]cc(CN)n1 + [H]; 447
- vinyl: C#Cc1nccc(C=C)n1; C#Cc1n[c]cc(C=C)n1 + [H]; 448
- phenyl: C#Cc1nccc(-c2ccccc2)n1; C#Cc1n[c]cc(-c2ccccc2)n1 + [H]; 448
- propynyl: C#Cc1nccc(C#CC)n1; C#Cc1n[c]cc(C#CC)n1 + [H]; 448
- 2-hydroxyethyl: C#Cc1nccc(CCO)n1; C#Cc1n[c]cc(CCO)n1 + [H]; 448
- 2-thienyl: C#Cc1nccc(-c2cccs2)n1; C#Cc1n[c]cc(-c2cccs2)n1 + [H]; 449
- ethynyl: C#Cc1ccnc(C#C)n1; C#Cc1c[c]nc(C#C)n1 + [H]; 449
- 2-oxopropyl: C#Cc1nccc(CC(C)=O)n1; C#Cc1n[c]cc(CC(C)=O)n1 + [H]; 449
- mercapto: C#Cc1nccc(S)n1; C#Cc1n[c]cc(S)n1 + [H]; 449
- methylthio: C#Cc1nccc(SC)n1; C#Cc1n[c]cc(SC)n1 + [H]; 450
- bromo: C#Cc1nccc(Br)n1; C#Cc1n[c]cc(Br)n1 + [H]; 450
- methylsulfonyl: C#Cc1nccc(S(C)(=O)=O)n1; C#Cc1n[c]cc(S(C)(=O)=O)n1 + [H]; 450
- trifluoromethyl: C#Cc1nccc(C(F)(F)F)n1; C#Cc1n[c]cc(C(F)(F)F)n1 + [H]; 450
- hydroxymethyl: C#Cc1nccc(CO)n1; C#Cc1n[c]cc(CO)n1 + [H]; 450
- carboxy: C#Cc1nccc(C(=O)O)n1; C#Cc1n[c]cc(C(=O)O)n1 + [H]; 452
- hydroxy: C#Cc1nccc(O)n1; C#Cc1n[c]cc(O)n1 + [H]; 452
- fluoro: C#Cc1nccc(F)n1; C#Cc1n[c]cc(F)n1 + [H]; 453